Reaction enthalpies from bond strengths, computed (gas phase, 298.15 K, bond dissociation enthalpies in kcal/mol, ±0.5 kcal/mol):

CN(CCl)N=O + chloromethane, CCl -> methane, C + CN(N=O)C(Cl)Cl
Broken: H-C in CN(CCl)N=O 91.6, C-Cl in chloromethane, CCl 83.6
Formed: H-C in methane, C 104.7, C-Cl in CN(N=O)C(Cl)Cl 71.8
ΔH = 175.2 - 176.5 = -1.3 kcal/mol